## Enthalpies of homolysis, calculated (isolated molecules, 298.15 K, machine-learned potential, ±2 kJ/mol)

### O=C(O)c1cc(F)[nH]n1

bond	radicals formed	enthalpy of homolysis (kJ/mol)
C-F	O=C(O)c1c[c][nH]n1 + [F] (fluorine atom)	536.2
C-H	O=C(O)c1[c]c(F)[nH]n1 + [H] (hydrogen atom)	519.6
O-H	[O]C(=O)c1cc(F)[nH]n1 + [H] (hydrogen atom)	464.5
C-O	O=[C]c1cc(F)[nH]n1 + [OH] (hydroxyl radical)	458.5
C-C	O=[C]O + Fc1c[c]n[nH]1	458.5
N-H	O=C(O)C1=N[N]C(F)=C1 + [H] (hydrogen atom)	435.3

### O=C(O)c1cc(S)[nH]n1

bond	radicals formed	enthalpy of homolysis (kJ/mol)
C-H	O=C(O)c1[c]c(S)[nH]n1 + [H] (hydrogen atom)	515.2
O-H	[O]C(=O)c1cc(S)[nH]n1 + [H] (hydrogen atom)	463.2
C-C	O=[C]O + Sc1c[c]n[nH]1	459.6
C-O	O=[C]c1cc(S)[nH]n1 + [OH] (hydroxyl radical)	458.0
N-H	O=C(O)C1=N[N]C(S)=C1 + [H] (hydrogen atom)	415.8
C-S	O=C(O)c1c[c][nH]n1 + [SH] (sulfanyl radical)	395.5
S-H	O=C(O)c1cc([S])[nH]n1 + [H] (hydrogen atom)	324.8

### O=C(O)c1cc([N+](=O)[O-])[nH]n1

bond	radicals formed	enthalpy of homolysis (kJ/mol)
C-H	O=C(O)c1[c]c([N+](=O)[O-])[nH]n1 + [H] (hydrogen atom)	519.5
N-H	O=C(O)C1=N[N]C([N+](=O)[O-])=C1 + [H] (hydrogen atom)	482.3
O-H	[O]C(=O)c1cc([N+](=O)[O-])[nH]n1 + [H] (hydrogen atom)	465.5
C-O	O=[C]c1cc([N+](=O)[O-])[nH]n1 + [OH] (hydroxyl radical)	458.5
C-C	O=[C]O + O=[N+]([O-])c1c[c]n[nH]1	457.1
C-N	O=C(O)c1c[c][nH]n1 + O=[N+][O-]	312.2

### O=Cc1cc(Br)n[nH]1

bond	radicals formed	enthalpy of homolysis (kJ/mol)
C-H	O=Cc1[c]c(Br)n[nH]1 + [H] (hydrogen atom)	511.3
N-H	O=CC1=CC(Br)=N[N]1 + [H] (hydrogen atom)	448.6
C-C	[CH]=O (formyl radical) + Brc1c[c][nH]n1	442.1
C-H	O=[C]c1cc(Br)n[nH]1 + [H] (hydrogen atom)	387.2
C-Br	O=Cc1c[c]n[nH]1 + [Br] (bromine atom)	354.1

### O=Cc1cc(C(=O)O)n[nH]1

bond	radicals formed	enthalpy of homolysis (kJ/mol)
C-H	O=Cc1[c]c(C(=O)O)n[nH]1 + [H] (hydrogen atom)	513.2
N-H	O=CC1=CC(C(=O)O)=N[N]1 + [H] (hydrogen atom)	475.4
O-H	[O]C(=O)c1cc(C=O)[nH]n1 + [H] (hydrogen atom)	463.8
C-C	O=Cc1c[c]n[nH]1 + O=[C]O	460.7
C-O	O=[C]c1cc(C=O)[nH]n1 + [OH] (hydroxyl radical)	458.1
C-C	[CH]=O (formyl radical) + O=C(O)c1c[c][nH]n1	443.5
C-H	O=[C]c1cc(C(=O)O)n[nH]1 + [H] (hydrogen atom)	388.5

### O=Cc1cc(C=O)[nH]n1

bond	radicals formed	enthalpy of homolysis (kJ/mol)
C-H	O=Cc1[c]c(C=O)[nH]n1 + [H] (hydrogen atom)	512.3
N-H	O=CC1=CC(C=O)=N[N]1 + [H] (hydrogen atom)	476.8
C-C	O=Cc1c[c][nH]n1 + [CH]=O (formyl radical)	443.1
C-C	[CH]=O (formyl radical) + O=Cc1c[c]n[nH]1	434.8
C-H	O=[C]c1cc(C=O)n[nH]1 + [H] (hydrogen atom)	388.0
C-H	O=[C]c1cc(C=O)[nH]n1 + [H] (hydrogen atom)	387.0

### O=Cc1cc(F)[nH]n1

bond	radicals formed	enthalpy of homolysis (kJ/mol)
C-F	O=Cc1c[c][nH]n1 + [F] (fluorine atom)	535.2
C-H	O=Cc1[c]c(F)[nH]n1 + [H] (hydrogen atom)	517.2
N-H	O=CC1=N[N]C(F)=C1 + [H] (hydrogen atom)	435.5
C-C	[CH]=O (formyl radical) + Fc1c[c]n[nH]1	432.1
C-H	O=[C]c1cc(F)[nH]n1 + [H] (hydrogen atom)	386.9

### O=Cc1cc(S)[nH]n1

bond	radicals formed	enthalpy of homolysis (kJ/mol)
C-H	O=Cc1[c]c(S)[nH]n1 + [H] (hydrogen atom)	512.9
C-C	[CH]=O (formyl radical) + Sc1c[c]n[nH]1	432.9
N-H	O=CC1=N[N]C(S)=C1 + [H] (hydrogen atom)	417.9
C-S	O=Cc1c[c][nH]n1 + [SH] (sulfanyl radical)	394.2
C-H	O=[C]c1cc(S)[nH]n1 + [H] (hydrogen atom)	386.0
S-H	O=Cc1cc([S])[nH]n1 + [H] (hydrogen atom)	323.6